# Computed electron affinities of radicals (gas phase, 298.15 K, machine-learned potential, ±0.5 kcal/mol)

radical: anion, electron affinity (kcal/mol)
COCC1=N[N]C(c2ccc(C(F)(F)F)cc2)=C1: COCc1cc(-c2ccc(C(F)(F)F)cc2)[n-]n1, 77.9
COCc1cc(C([NH])=O)n[nH]1: COCc1cc(C([NH-])=O)n[nH]1, 66.2
COCC1=CC(C(N)=O)=N[N]1: COCc1cc(C(N)=O)n[n-]1, 84.8
COCC1=N[N]C=C1: COCc1cc[n-]n1, 70.2
COc1cc(C([O])=O)n[nH]1: COc1cc(C(=O)[O-])n[nH]1, 78.6
COC1=CC(C(=O)O)=N[N]1: COc1cc(C(=O)O)n[n-]1, 79.3
COC1=CC(C(N)=O)=N[N]1: COc1cc(C(N)=O)n[n-]1, 70.3
COC1=N[N]C(C=O)=C1: COc1cc(C=O)[n-]n1, 74.4
COc1cc(C[NH])n[nH]1: COc1cc(C[NH-])n[nH]1, 19.2
COC1=CC(CN)=N[N]1: COc1cc(CN)n[n-]1, 59.4
COc1cc(C[O])[nH]n1: COc1cc(C[O-])[nH]n1, 59.5
COC1=N[N]C(CO)=C1: COc1cc(CO)[n-]n1, 65.4
COC1=CC(Cc2ccccc2)=N[N]1: COc1cc(Cc2ccccc2)n[n-]1, 60.9
[CH2]C(=O)Oc1cc(OC)[nH]n1: [CH2-]C(=O)Oc1cc(OC)[nH]n1, 47.7
COC1=CC(OC(C)=O)=N[N]1: COc1cc(OC(C)=O)n[n-]1, 66.0
COC1=CC(OC)=N[N]1: COc1cc(OC)[n-]n1, 55.1
[CH2]S(=O)(=O)c1cc(OC)n[nH]1: [CH2-]S(=O)(=O)c1cc(OC)n[nH]1, 62.0
COC1=N[N]C(S(C)(=O)=O)=C1: COc1cc(S(C)(=O)=O)[n-]n1, 78.5